Calculated tautomers (gas phase, 298.15 K, from a machine-learned potential, ±2 kJ/mol):

tautomer A	tautomer B	ΔH (A to B) (kJ/mol)	ΔG (A to B) (kJ/mol)
CC(=O)OCNC(=O)NCS	CC(=O)OCN=C(O)NCS	75	75
CC(=O)OCNC(=O)NCS	C=C(O)OCNC(=O)NCS	110	114
CC(=O)OCNC(=O)NCS	C=C(O)OCN=C(O)NCS	186	191
CC(=O)OCNC(=O)NCS	C=C(O)OCNC(O)=NCS	182	184
O=C(C=Cc1nnoc1C(=O)NCCO)Sc1ccccc1	O=C(C=Cc1nnoc1C(O)=NCCO)Sc1ccccc1	69	66